Conformers of CO[C@H](C[C@H]1N[C@@]1(C)C(F)F)c1nnc[nH]1, calculated (isolated molecules, atoms numbered as in the SMILES, hydrogens last, machine-learned potential, ±0.004 eV)

conformer	shape	energy above the lowest (eV)
1	C1-O2-C3-C4 -166°; O2-C3-C4-C5 -171°; C3-C4-C5-N6 90°; N6-C7-C9-F10 151°; O2-C3-C12-N13 -142°	0.000
2	C1-O2-C3-C4 -169°; O2-C3-C4-C5 -76°; C3-C4-C5-N6 54°; N6-C7-C9-F10 142°; O2-C3-C12-N13 -126°; hydrogen bond N6-H···O2 2.27 Å; hydrogen bond N16-H···N6 2.16 Å	0.022
3	C1-O2-C3-C4 -79°; O2-C3-C4-C5 171°; C3-C4-C5-N6 -146°; N6-C7-C9-F10 158°; O2-C3-C12-N13 168°	0.100
4	C1-O2-C3-C4 58°; O2-C3-C4-C5 151°; C3-C4-C5-N6 67°; N6-C7-C9-F10 -91°; O2-C3-C12-N13 130°; hydrogen bond N6-H···N13 2.17 Å	0.112
5	C1-O2-C3-C4 -168°; O2-C3-C4-C5 63°; C3-C4-C5-N6 -161°; N6-C7-C9-F10 28°; O2-C3-C12-N13 -136°	0.120